Geometry of O=C[C@H](Cc1ccccc1)c1cccs1, C13H12OS (computed, isolated molecules, Å, at the energy minimum)

27
O=C[C@H](Cc1ccccc1)c1cccs1 C13H12OS
H -1.33 -0.58 -1.49
C -0.27 1.27 -1.16
H -1.41 1.21 4.10
H -0.51 -2.41 0.07
H 0.94 1.03 3.34
H -0.98 1.90 -1.71
O -0.10 0.82 -3.92
C -1.90 1.40 0.75
C -0.23 -0.17 -3.24
C -0.58 1.30 0.31
H -3.22 1.45 2.44
C 2.78 -2.18 -0.45
H 1.47 1.09 0.93
C 0.47 -2.12 -0.27
C -2.20 1.36 2.11
H -2.69 1.51 0.03
H -0.27 -1.17 -3.69
H 3.81 -2.46 -0.33
C 1.68 -2.76 0.12
H 1.73 -3.59 0.80
C -1.18 1.23 3.05
C 0.67 -1.08 -1.14
C 0.14 1.13 2.62
H 0.72 1.68 -1.35
C -0.35 -0.15 -1.73
S 2.35 -0.87 -1.46
C 0.44 1.17 1.26

Rotational constants (GHz): 0.772, 0.432, 0.319